A relaxed molecule, calculated positions (Å). Atoms in the order of the SMILES, hydrogens last

atom,x (Å),y (Å),z (Å)
C1,4.598,1.195,-1.020
P2,3.452,0.163,-2.024
C3,4.350,-1.436,-1.885
C4,2.162,-0.119,-0.786
C5,0.872,0.173,-1.021
C6,-0.195,-0.016,-0.060
C7,-1.472,0.319,-0.316
C8,-2.612,0.170,0.588
C9,-2.541,-0.547,1.790
C10,-3.642,-0.658,2.625
C11,-4.827,-0.047,2.248
F12,-5.896,-0.155,3.053
C13,-4.945,0.665,1.070
C14,-3.830,0.763,0.245
H15,4.816,0.739,-0.053
H16,5.532,1.328,-1.566
H17,4.156,2.177,-0.857
H18,5.281,-1.372,-2.447
H19,4.583,-1.681,-0.847
H20,3.748,-2.235,-2.313
H21,2.441,-0.530,0.184
H22,0.594,0.583,-1.988
H23,0.083,-0.435,0.901
H24,-1.696,0.760,-1.281
H25,-1.620,-1.035,2.075
H26,-3.598,-1.211,3.551
H27,-5.886,1.123,0.811
H28,-3.904,1.318,-0.681

Bonds of each atom but hydrogen, with their lengths:
C1: P2 1.840, H15 1.091, H16 1.090, H17 1.089
P2: C1 1.840, C3 1.839, C4 1.810
C3: P2 1.839, H18 1.089, H19 1.092, H20 1.088
C4: P2 1.810, C5 1.343, H21 1.090
C5: C4 1.343, C6 1.448, H22 1.086
C6: C5 1.448, C7 1.345, H23 1.085
C7: C6 1.345, C8 1.463, H24 1.084
C8: C7 1.463, C9 1.401, C14 1.397
C9: C8 1.401, C10 1.386, H25 1.081
C10: C9 1.386, C11 1.386, H26 1.079
C11: C10 1.386, F12 1.343, C13 1.382
F12: C11 1.343
C13: C11 1.382, C14 1.390, H27 1.078
C14: C8 1.397, C13 1.390, H28 1.082

Double bonds: C4=C5, C6=C7
Aromatic bonds: C8:C9, C8:C14, C9:C10, C10:C11, C11:C13, C13:C14

C4=C5 E: P2 and C6 on opposite sides
C6=C7 E: C5 and C8 on opposite sides

SMILES: CP(C)/C=C/C=C/c1ccc(F)cc1